# Vibrations of COCNC(=O)CF, C4H8FNO2, computed (gas phase, harmonic)

Frequencies (harmonic, cm-1): 52, 86, 113, 128, 196, 220, 311, 394, 487, 507, 576, 632, 667, 887, 952, 1040, 1076, 1092, 1120, 1176, 1185, 1234, 1264, 1292, 1354, 1391, 1432, 1482, 1491, 1499, 1501, 1515, 1571, 1763, 3022, 3064, 3087, 3088, 3141, 3149, 3153, 3641
Zero-point energy: 341 kJ/mol
Entropy at 298.15 K (vibrations below 60 cm^-1 counted as 60): 390.3 J/(mol K)
Rotational constants (GHz): 3.558, 1.174, 1.052